# Bonds broken and formed (computed, isolated molecules, 298.15 K, bond dissociation enthalpies in kJ/mol, from a machine-learned potential, ±2 kJ/mol)

COC(=O)c1ccccc1C#N + CCl (chloromethane) -> C (methane) + COC(=O)c1c(Cl)cccc1C#N; broken H-C in COC(=O)c1ccccc1C#N 480.5, C-Cl in CCl (chloromethane) 349.7; formed H-C in C (methane) 438.0, C-Cl in COC(=O)c1c(Cl)cccc1C#N 393.7; ΔH 830.2 - 831.7 = -1.5 kJ/mol